**Calculated molecules in contact (isolated molecules, best geometry found, against the relaxed molecules far apart, ±0.4 kJ/mol)**

pair: energy gained on contact (kJ/mol) | closest contact
c1ccoc1 with N#N: 6 | C···N 3.30 Å
C#CBr with CBr: 10 | H···H 2.72 Å
O=CC1=C[C@@H]1Cl with Br: 22 | O···H 1.96 Å
C/C(N)=N/O with FC(F)F: 22 | H···F 2.13 Å
N#CCCCl with CNC: 24 | H···N 2.36 Å
CC(=O)OCP with Cl: 26 | O···H 1.83 Å
C[S@@](=O)CCBr with Br: 30 | O···H 1.77 Å
[OH3+] with Clc1ccccc1: 102 | H···Cl 1.84 Å